Calculated positions (Å), relaxed molecules. Atoms in the order of the SMILES, hydrogens last

## C[Si](C)(C)/C=C/C=C/Oc1ccccc1

atom x y z
C1 0.724 -2.280 3.112
Si2 1.815 -0.768 3.236
C3 3.613 -1.270 3.114
C4 1.536 0.086 4.875
C5 1.414 0.400 1.849
C6 0.440 0.200 0.940
C7 0.132 1.102 -0.150
C8 -0.853 0.849 -1.019
O9 -1.188 1.748 -1.989
C10 -1.753 1.253 -3.139
C11 -1.491 -0.026 -3.615
C12 -2.084 -0.441 -4.805
C13 -2.916 0.413 -5.516
C14 -3.156 1.698 -5.033
C15 -2.580 2.121 -3.844
H16 0.953 -2.978 3.919
H17 0.875 -2.804 2.168
H18 -0.332 -2.019 3.190
H19 4.264 -0.395 3.150
H20 3.893 -1.926 3.939
H21 3.813 -1.796 2.180
H22 0.491 0.371 4.998
H23 1.810 -0.565 5.708
H24 2.138 0.992 4.951
H25 1.993 1.316 1.743
H26 -0.172 -0.697 1.000
H27 0.713 2.009 -0.262
H28 -1.468 -0.042 -0.970
H29 -0.818 -0.681 -3.080
H30 -1.882 -1.435 -5.177
H31 -3.370 0.086 -6.439
H32 -3.799 2.371 -5.580
H33 -2.757 3.111 -3.450

C5=C6 E: Si2 and C7 on opposite sides
C7=C8 E: C6 and O9 on opposite sides

## COC(=O)[C@@H]1C(=O)OC[C@@H]1CF

atom x y z
C1 2.031 -1.191 -2.306
O2 1.175 -0.135 -1.845
C3 0.777 -0.257 -0.582
O4 1.065 -1.179 0.142
C5 -0.070 0.919 -0.151
C6 0.769 1.754 0.824
O7 1.656 2.503 0.553
O8 0.355 1.523 2.090
C9 -0.685 0.537 2.118
C10 -1.277 0.534 0.710
C11 -1.974 -0.757 0.362
F12 -2.438 -0.681 -0.945
H13 1.518 -2.147 -2.234
H14 2.938 -1.221 -1.710
H15 2.253 -0.949 -3.337
H16 -0.319 1.522 -1.017
H17 -0.242 -0.426 2.371
H18 -1.396 0.833 2.884
H19 -1.999 1.347 0.629
H20 -2.834 -0.917 1.012
H21 -1.301 -1.610 0.430